# Conformers, computed (gas phase, atoms numbered as in the SMILES, hydrogens last, machine-learned potential, ±0.4 kJ/mol)

## CO[C@@H]1CCC[C@@H](C)N1

conformer,shape,energy above the lowest (kJ/mol)
1,C1-O2-C3-C4 -176°; O2 on C3 axial; C8 on C7 equatorial,0.0
2,C1-O2-C3-C4 -72°; O2 on C3 axial; C8 on C7 equatorial,3.8
3,C1-O2-C3-C4 56°; O2 on C3 equatorial; C8 on C7 axial,21.8
4,C1-O2-C3-C4 -70°; O2 on C3 axial; C8 on C7 equatorial,22.4
5,C1-O2-C3-C4 45°; O2 on C3 axial; C8 on C7 equatorial,25.3

## CO[C@@H]1CCC[C@H](C)N1

conformer,shape,energy above the lowest (kJ/mol)
1,C1-O2-C3-C4 56°; O2 on C3 equatorial; C8 on C7 equatorial,0.0
2,C1-O2-C3-C4 -172°; O2 on C3 equatorial; C8 on C7 equatorial,1.6
3,C1-O2-C3-C4 -81°; O2 on C3 equatorial; C8 on C7 equatorial,2.4
4,C1-O2-C3-C4 -171°; O2 on C3 axial; C8 on C7 axial,6.9
5,C1-O2-C3-C4 -73°; O2 on C3 equatorial; C8 on C7 equatorial,9.1

## NC(=O)[C@@H]1CCSC1

conformer,shape,energy above the lowest (kJ/mol)
1,H9-N1-C2-O3 7°; N1-C2-C4-C5 97°,0.0
2,H9-N1-C2-O3 2°; N1-C2-C4-C5 -122°,4.3
3,H9-N1-C2-O3 -175°; N1-C2-C4-C5 176°,7.1
4,H9-N1-C2-O3 9°; N1-C2-C4-C5 -61°,10.4
5,H9-N1-C2-O3 2°; N1-C2-C4-C5 58°,11.5

## COC(=O)N1CC[C@@H](F)C1

conformer,shape,energy above the lowest (kJ/mol)
1,C1-O2-C3-O4 -1°; O2-C3-N5-C6 4°,0.0
2,C1-O2-C3-O4 0°; O2-C3-N5-C6 -178°,7.0

## O=S(=O)(O)OCc1ccc(F)cc1

conformer,shape,energy above the lowest (kJ/mol)
1,O1-S2-O4-H14 37°; O1-S2-O5-C6 -30°; S2-O5-C6-C7 -68°; O5-C6-C7-C8 106°,0.0
2,O1-S2-O4-H14 -163°; O1-S2-O5-C6 -28°; S2-O5-C6-C7 -77°; O5-C6-C7-C8 98°,2.0
3,O1-S2-O4-H14 26°; O1-S2-O5-C6 175°; S2-O5-C6-C7 -177°; O5-C6-C7-C8 89°,3.7
4,O1-S2-O4-H14 -30°; O1-S2-O5-C6 -173°; S2-O5-C6-C7 110°; O5-C6-C7-C8 93°,4.3
5,O1-S2-O4-H14 -27°; O1-S2-O5-C6 -69°; S2-O5-C6-C7 -171°; O5-C6-C7-C8 -107°,8.7

## CN(C)C/C=C\CF

conformer,shape,energy above the lowest (kJ/mol)
1,C1-N2-C4-C5 168°; N2-C4-C5-C6 124°; C5-C6-C7-F8 -129°,0.0
2,C1-N2-C4-C5 67°; N2-C4-C5-C6 58°; C5-C6-C7-F8 143°,0.9
3,C1-N2-C4-C5 -70°; N2-C4-C5-C6 121°; C5-C6-C7-F8 123°,1.7
4,C1-N2-C4-C5 169°; N2-C4-C5-C6 148°; C5-C6-C7-F8 14°,6.8